**Bonds broken and formed (calculated, isolated molecules, 298.15 K, bond dissociation enthalpies in kcal/mol, ±0.5 kcal/mol)**

BrCC(Br)C1CC1 + ClCl (chlorine) -> ClC1(C(Br)CBr)CC1 + Cl (hydrogen chloride); broken C-H in BrCC(Br)C1CC1 104.3, Cl-Cl in ClCl (chlorine) 57.8; formed C-Cl in ClC1(C(Br)CBr)CC1 87.7, H-Cl in Cl (hydrogen chloride) 103.0; ΔH 162.1 - 190.7 = -28.6 kcal/mol